Enthalpies of isomers of C11H20O (computed, gas phase, 298.15 K, ±0.2 kcal/mol)

isomer: enthalpy above the lowest of these (kcal/mol)
- OC[C@H]1CC[C@@H](C2CCC2)CC1: 1.6
- OC[C@H]1CC[C@H](C2CCC2)CC1: 0.0